# Conformers of C[C@@H](Oc1nncc(N(/C=N/O)OC(C)(C)C)n1)B(O)O (calculated, gas phase, atoms numbered as in the SMILES, hydrogens last, from a machine-learned potential, ±0.1 kcal/mol)

conformer  shape                                                                                              relative energy (kcal/mol)
1          C1-C2-O3-C4 76°; C2-O3-C4-N5 -176°; C7-C8-N9-C10 -155°; C8-N9-C10-N11 150°; C10-N11-O12-H28 178°   0.00
2          C1-C2-O3-C4 77°; C2-O3-C4-N5 7°; C7-C8-N9-C10 40°; C8-N9-C10-N11 -5°; C10-N11-O12-H28 -177°        3.12
3          C1-C2-O3-C4 -80°; C2-O3-C4-N5 -180°; C7-C8-N9-C10 -150°; C8-N9-C10-N11 -83°; C10-N11-O12-H28 177°  5.47
4          C1-C2-O3-C4 -176°; C2-O3-C4-N5 -176°; C7-C8-N9-C10 39°; C8-N9-C10-N11 163°; C10-N11-O12-H28 176°   6.73
5          C1-C2-O3-C4 84°; C2-O3-C4-N5 178°; C7-C8-N9-C10 -132°; C8-N9-C10-N11 8°; C10-N11-O12-H28 -3°       9.14